**Calculated geometry (isolated molecules, Å, at the energy minimum)**

52
C17H28N2O5
C 4.230 3.292 -0.626
O 4.910 4.158 -1.115
C -0.171 2.419 -1.410
H 2.144 0.402 -2.223
C -2.407 -2.145 2.510
H 0.018 -2.021 -0.799
H 0.699 2.412 0.533
H 3.564 1.435 -2.300
C -1.185 -3.638 -0.296
C 0.796 1.821 -0.381
H -1.644 0.824 -0.184
H 4.683 2.435 -0.093
H 1.734 -1.504 2.648
C 0.543 -2.535 1.195
O -1.397 3.529 0.340
C -1.310 3.208 -0.820
H -2.087 3.516 -1.542
H -3.579 -2.710 -0.489
C -2.883 -2.432 -1.289
H -1.093 0.549 1.447
H -3.735 -0.006 0.469
H 0.089 -0.915 2.537
H 2.025 2.034 -2.918
H -1.832 -4.010 0.505
H 3.007 0.248 0.064
H 0.635 -0.239 -0.914
C -0.987 0.200 0.419
H 0.209 -3.282 1.917
C 0.934 -1.268 1.945
N -3.781 -0.720 1.175
N 2.212 1.936 -0.787
C -2.595 -1.416 1.402
C 0.467 0.363 -0.020
C 1.440 -0.129 1.075
H 1.431 -2.953 0.717
O -1.944 -3.446 -1.483
H 0.347 3.128 -2.066
H -0.437 -4.394 -0.527
O -2.285 -1.193 -0.976
C 2.719 3.290 -0.655
H -3.166 -2.171 3.281
H 1.618 0.724 1.747
H 2.389 3.974 -1.449
H 2.386 3.698 0.303
C -0.510 -2.333 0.103
C -1.573 -1.230 0.284
H -0.590 1.660 -2.078
O 2.676 -0.543 0.511
H -3.406 -2.291 -2.229
C 2.488 1.429 -2.129
H -4.276 -0.436 2.002
H -1.517 -2.723 2.668
SMILES: C=C(N)[C@@]12C[C@@H]([C@H](CC=O)N(C)CC=O)[C@H](O)CC[C@H]1COCO2

52
C17H28N2O5
H -3.398 3.652 -1.150
C 1.652 1.257 1.786
H -1.803 -0.590 2.264
H 1.442 -4.581 2.076
H 0.102 3.091 -0.307
H 2.172 -1.150 4.032
O 1.850 -2.986 3.252
C 0.276 -1.259 -3.311
C 1.147 1.640 0.400
H 0.853 -1.504 -0.895
H -0.146 -1.385 3.219
C -1.504 -2.978 0.155
C 0.337 0.529 -0.286
H -2.982 -1.302 1.346
H 2.756 -1.357 2.375
H -2.070 1.565 -0.841
O 1.085 -2.880 1.067
N -2.029 -0.970 1.359
H -1.278 0.112 -3.259
H -1.205 -0.904 -1.844
H 2.039 -0.757 0.124
C 0.963 -0.847 -0.035
C 1.936 -1.581 3.061
H -0.657 0.540 0.163
H -2.553 -3.168 -0.031
C 0.367 -1.637 1.137
C -0.147 2.666 -3.330
O -1.608 4.558 -1.275
H -0.774 -3.658 -0.251
H 2.567 0.672 1.707
C -0.585 -0.309 -2.522
O 1.456 -1.112 -3.519
H -0.508 3.689 -3.393
H 1.175 0.863 -2.227
H -0.258 -2.130 -3.731
C 0.623 -1.009 2.535
C 0.615 0.523 2.641
H -2.478 1.843 -2.525
H 1.922 2.193 2.273
H 0.007 -3.664 2.622
N -0.422 2.139 -2.003
C -2.313 3.584 -1.348
H -0.623 2.076 -4.127
H 0.795 0.754 3.693
O 0.367 2.811 0.582
C -1.835 2.198 -1.701
C 1.041 -3.590 2.267
H -0.369 0.933 2.409
C -1.117 -1.925 0.886
H 2.017 1.869 -0.230
H 0.928 2.668 -3.501
C 0.175 0.809 -1.790
SMILES: C=C(N)[C@@]12C[C@H]([C@@H](CC=O)N(C)CC=O)[C@@H](O)CC[C@@H]1COCO2

28
C10H14N2S2
H -2.218 -0.016 2.040
H 1.954 3.037 -0.812
H 1.192 2.155 1.643
S 0.180 1.763 -1.840
C -0.220 0.247 -0.864
C 1.170 1.636 0.684
N -1.906 -2.840 3.346
H 0.158 -0.084 2.580
C -0.154 -0.412 1.586
H 2.669 -1.288 -1.552
H -0.910 1.390 0.766
C 0.326 -2.050 -1.781
H 0.477 -1.251 1.291
H -2.283 0.813 -0.899
N 2.089 -0.558 -1.165
H 2.086 1.062 0.579
H 1.063 -2.759 -2.133
C -1.793 -1.965 2.599
H 2.317 0.324 -1.606
H 0.371 3.472 -0.156
C 1.005 2.641 -0.457
C -1.700 -0.095 -1.045
H -0.702 -2.367 -1.781
C 0.721 -0.861 -1.310
H -1.911 -0.475 -2.044
S -2.313 -1.400 0.069
C -1.621 -0.851 1.668
C -0.047 0.733 0.593
SMILES: C=C(N)[C@@]12CS[C@@H](C#N)C[C@H]1CCS2

28
C10H14N2S2
C 0.713 0.310 -0.255
H -0.805 -2.176 3.242
H 0.722 -1.703 -2.430
H 1.206 0.991 0.442
H -1.428 1.302 1.402
H -0.030 0.455 -2.290
H -1.299 -2.506 1.683
C -0.937 2.998 -2.434
C -0.734 2.173 -1.246
C 1.646 -0.833 -0.651
C -0.475 -0.364 0.453
H 2.448 -0.484 -1.302
N -1.073 3.633 -3.391
H 1.240 1.603 -1.870
S -2.315 1.393 -0.813
H -2.528 -0.020 1.049
H -0.436 2.831 -0.426
S -0.886 -1.772 -0.656
H 1.034 -0.778 3.602
C 0.336 1.113 -1.502
C -1.694 0.555 0.651
C -0.125 -0.876 1.850
H 1.535 0.382 2.263
C 0.794 -1.889 -1.360
N -1.062 -1.785 2.350
C 0.875 -0.397 2.603
H 1.183 -2.893 -1.209
H 2.094 -1.262 0.243
SMILES: C=C(N)[C@@]12CS[C@H](C#N)C[C@@H]1CCS2

30
C11H13ClN2O3
C -0.614 3.234 -1.527
H -0.789 1.479 2.689
H -3.059 1.711 -0.712
C -0.243 -0.473 0.773
O 3.645 -2.055 0.096
H -0.641 3.463 -0.461
C -0.579 0.939 -1.140
C 1.070 -0.837 -1.209
C 0.413 0.222 -1.814
H 0.417 3.236 -1.881
O -1.221 1.964 -1.780
H 1.840 -1.365 -1.752
C -1.727 1.704 2.208
H -2.481 2.229 2.776
N -3.161 1.530 0.275
H 1.905 -4.428 0.559
H 1.827 -3.535 -0.964
H -1.193 3.966 -2.080
C -0.913 0.595 0.173
C -1.949 1.338 0.936
C 1.377 -3.645 0.018
H -3.765 2.201 0.721
O 3.146 -1.526 2.139
Cl 0.830 0.674 -3.425
N 2.866 -1.948 1.030
H 0.336 -3.940 -0.101
C 0.738 -1.188 0.097
H 1.017 -2.453 1.787
C 1.422 -2.340 0.786
H -0.515 -0.751 1.782
SMILES: C=C(N)c1cc([C@@H](C)[N+](=O)[O-])cc(Cl)c1OC

30
C11H16N2O
H -3.777 1.307 -0.574
H 0.746 -2.675 -2.841
C -0.134 -0.291 -0.704
C -3.151 1.638 -1.404
N -0.019 -0.993 -1.920
H 3.213 -0.425 1.550
H 1.924 -1.868 -1.797
C 0.711 -0.519 0.375
H -0.433 0.682 -3.112
H -2.155 2.003 0.807
H -0.003 -0.319 4.082
H 3.424 -0.648 3.376
H 1.524 -0.257 4.740
C 0.864 -2.140 -1.900
C 0.555 0.141 1.602
H -0.610 1.589 2.668
H 0.115 -0.751 -3.985
C 0.253 -0.156 -3.083
H 1.284 0.223 -3.071
C -0.483 1.051 1.739
H -3.719 1.591 -2.327
H -2.829 2.666 -1.226
C -1.197 0.630 -0.531
C -1.350 1.296 0.675
C 2.778 -0.433 2.536
N 0.927 0.058 3.992
C 1.485 -0.125 2.720
O -2.045 0.776 -1.585
H 0.594 -2.808 -1.085
H 1.506 -1.242 0.284
SMILES: C=C(N)c1ccc(OC)c(N(C)C)c1